Acidities (computed, isolated molecules, 298.15 K, machine-learned potential, ±0.02 eV)

OCN1CCC(C2CC2)CC1:

| ion formed | atom | deprotonation enthalpy (eV) |
| --- | --- | --- |
| [O-]CN1CCC(C2CC2)CC1 | O | 16.049 |

OCN1CCC(Cl)CC1:

| ion formed | atom | deprotonation enthalpy (eV) |
| --- | --- | --- |
| [O-]CN1CCC(Cl)CC1 | O | 15.816 |

OCN1CCC(O)CC1:

| ion formed | atom | deprotonation enthalpy (eV) |
| --- | --- | --- |
| [O-]CN1CCC(O)CC1 | O | 15.965 |
| [O-]C1CCN(CO)CC1 | O | 16.039 |

OCN1CCC(c2ccccc2)CC1:

| ion formed | atom | deprotonation enthalpy (eV) |
| --- | --- | --- |
| [O-]CN1CCC(c2ccccc2)CC1 | O | 15.970 |

OCN1CCCCC1:

| ion formed | atom | deprotonation enthalpy (eV) |
| --- | --- | --- |
| [O-]CN1CCCCC1 | O | 16.084 |

ON1CCC(Br)CC1:

| ion formed | atom | deprotonation enthalpy (eV) |
| --- | --- | --- |
| [O-]N1CCC(Br)CC1 | O | 15.954 |

ON1CCC(C2CC2)CC1:

| ion formed | atom | deprotonation enthalpy (eV) |
| --- | --- | --- |
| [O-]N1CCC(C2CC2)CC1 | O | 16.249 |

ON1CCC(F)CC1:

| ion formed | atom | deprotonation enthalpy (eV) |
| --- | --- | --- |
| [O-]N1CCC(F)CC1 | O | 16.033 |

ON1CCC(S)CC1:

| ion formed | atom | deprotonation enthalpy (eV) |
| --- | --- | --- |
| ON1CCC([S-])CC1 | S | 15.173 |
| [O-]N1CCC(S)CC1 | O | 16.067 |

ON1CCC(c2ccccc2)CC1:

| ion formed | atom | deprotonation enthalpy (eV) |
| --- | --- | --- |
| [O-]N1CCC(c2ccccc2)CC1 | O | 16.160 |

ON1CCCCC1:

| ion formed | atom | deprotonation enthalpy (eV) |
| --- | --- | --- |
| [O-]N1CCCCC1 | O | 16.288 |

SC1CCN(Br)CC1:

| ion formed | atom | deprotonation enthalpy (eV) |
| --- | --- | --- |
| [S-]C1CCN(Br)CC1 | S | 15.002 |